**Electron affinities of radicals (calculated, isolated molecules, 298.15 K, ±0.6 kcal/mol)**

radical: anion, electron affinity (kcal/mol)
CSC(Cc1ccc([NH])cc1)OC(C)=O: CSC(Cc1ccc([NH-])cc1)OC(C)=O, 42.1
[CH2]C(=O)OC(Cc1ccc(N)cc1)SC: [CH2-]C(=O)OC(Cc1ccc(N)cc1)SC, 48.3
COCOC(=S)C[N]C(C)=O: COCOC(=S)C[N-]C(C)=O, 71.5
[CH2]C(=O)NCC(=S)OCOC: [CH2-]C(=O)NCC(=S)OCOC, 45.9
[O]C(=O)c1cncc(Cc2ccccc2)c1: O=C([O-])c1cncc(Cc2ccccc2)c1, 88.8